Vibrations (calculated, isolated molecules, harmonic)

**CC1CCC1 (methylcyclobutane), C5H10**

Frequencies (harmonic, cm-1): 163, 228, 310, 412, 603, 757, 781, 902, 904, 937, 938, 978, 990, 1136, 1138, 1196, 1212, 1258, 1258, 1265, 1279, 1300, 1382, 1416, 1483, 1490, 1502, 1502, 1518, 3026, 3044, 3050, 3055, 3067, 3101, 3103, 3111, 3113, 3130
Zero-point energy: 87.3 kcal/mol
Entropy at 298.15 K (vibrations below 60 cm^-1 counted as 60): 304.2 J/(mol K)
Rotational constants (GHz): 9.786, 4.160, 3.339

**C#CC/C=C/c1cccc(C(F)F)c1, C12H10F2**

Frequencies (harmonic, cm-1): 20, 22, 70, 81, 118, 152, 177, 215, 275, 297, 325, 338, 408, 433, 472, 525, 550, 561, 645, 655, 664, 690, 716, 771, 808, 845, 888, 922, 933, 966, 987, 995, 1001, 1017, 1050, 1098, 1113, 1131, 1189, 1199, 1240, 1256, 1295, 1321, 1343, 1352, 1374, 1392, 1407, 1472, 1482, 1522, 1634, 1660, 1712, 2179, 3032, 3061, 3085, 3157, 3163, 3178, 3196, 3205, 3211, 3463
Zero-point energy: 115.4 kcal/mol
Entropy at 298.15 K (vibrations below 60 cm^-1 counted as 60): 479.5 J/(mol K)
Rotational constants (GHz): 1.493, 0.296, 0.250

**C#CC/C=C\c1cccc(C(F)F)c1, C12H10F2**

Frequencies (harmonic, cm-1): 16, 30, 49, 99, 127, 135, 180, 227, 290, 336, 348, 358, 406, 455, 465, 539, 561, 621, 646, 652, 667, 683, 718, 753, 787, 825, 915, 928, 942, 961, 974, 995, 1008, 1016, 1044, 1085, 1094, 1135, 1185, 1194, 1220, 1267, 1276, 1327, 1329, 1349, 1377, 1410, 1441, 1476, 1485, 1529, 1640, 1656, 1699, 2173, 3050, 3095, 3101, 3153, 3178, 3180, 3185, 3190, 3206, 3463
Zero-point energy: 115.7 kcal/mol
Entropy at 298.15 K (vibrations below 60 cm^-1 counted as 60): 475.0 J/(mol K)
Rotational constants (GHz): 1.679, 0.310, 0.283

**Fc1ccccc1C(F)(F)F, C7H4F4**

Frequencies (harmonic, cm-1): 48, 118, 171, 222, 312, 347, 353, 471, 481, 533, 545, 596, 607, 656, 756, 771, 776, 848, 884, 972, 1005, 1052, 1080, 1135, 1175, 1195, 1203, 1271, 1298, 1333, 1358, 1499, 1539, 1643, 1671, 3199, 3213, 3223, 3228
Zero-point energy: 61.2 kcal/mol
Entropy at 298.15 K (vibrations below 60 cm^-1 counted as 60): 386.2 J/(mol K)
Rotational constants (GHz): 1.918, 0.945, 0.712

**C=C[C@@H](OC/C=C/c1ccc(N)cc1)B(O)O, C12H16BNO3**

Frequencies (harmonic, cm-1): 13, 21, 33, 53, 61, 98, 110, 135, 152, 181, 214, 246, 279, 287, 303, 356, 374, 380, 414, 422, 468, 496, 522, 528, 583, 607, 610, 625, 653, 685, 690, 729, 799, 816, 826, 856, 860, 863, 931, 946, 951, 970, 988, 991, 1021, 1025, 1028, 1032, 1067, 1085, 1091, 1138, 1147, 1154, 1199, 1217, 1235, 1256, 1307, 1313, 1316, 1326, 1333, 1357, 1362, 1396, 1429, 1442, 1462, 1472, 1517, 1560, 1628, 1656, 1674, 1684, 1710, 2969, 3000, 3043, 3133, 3151, 3162, 3168, 3168, 3172, 3184, 3195, 3246, 3568, 3671, 3787, 3860
Zero-point energy: 169.0 kcal/mol
Entropy at 298.15 K (vibrations below 60 cm^-1 counted as 60): 563.9 J/(mol K)
Rotational constants (GHz): 1.291, 0.136, 0.132

**C=C[C@@H](OC/C=C\c1ccc(N)cc1)B(O)O, C12H16BNO3**

Frequencies (harmonic, cm-1): 17, 23, 42, 46, 71, 84, 100, 132, 167, 203, 221, 285, 293, 305, 317, 345, 373, 395, 419, 430, 464, 475, 514, 548, 592, 610, 633, 650, 659, 674, 690, 732, 763, 792, 834, 850, 852, 862, 941, 950, 960, 988, 995, 996, 1014, 1025, 1033, 1035, 1074, 1083, 1097, 1111, 1146, 1150, 1201, 1219, 1240, 1252, 1284, 1308, 1310, 1322, 1336, 1360, 1392, 1412, 1452, 1458, 1461, 1470, 1528, 1558, 1623, 1656, 1674, 1686, 1691, 2968, 3010, 3058, 3140, 3141, 3150, 3168, 3171, 3174, 3184, 3196, 3236, 3570, 3674, 3789, 3857
Zero-point energy: 169.3 kcal/mol
Entropy at 298.15 K (vibrations below 60 cm^-1 counted as 60): 559.3 J/(mol K)
Rotational constants (GHz): 0.716, 0.225, 0.200